Computed bond lengths and angles (isolated molecules, atoms numbered as in the SMILES, hydrogens last)

**N#CC[C@@H]1N[C@@H]1[N+](=O)[O-]**

bond: length (Å)
N1#C2: 1.156
C2-C3: 1.463
C3-C4: 1.511
C4-N5: 1.463
N5-C6: 1.441
C6-N7: 1.477
N7=O8: 1.226
N7-O9: 1.216
C6-C4: 1.483

angle: value (degrees)
N1-C2-C3: 178.4
C2-C3-C4: 110.7
C3-C4-N5: 121.3
C3-C4-C6: 123.0
N5-C4-C6: 58.6
C4-N5-C6: 61.4
N5-C6-N7: 118.0
N5-C6-C4: 60.0
N7-C6-C4: 117.7
C6-N7-O8: 118.1
C6-N7-O9: 116.1
O8-N7-O9: 125.8

**N#CC[C@@H]1N[C@H]1[N+](=O)[O-]**

bond: length (Å)
N1#C2: 1.155
C2-C3: 1.463
C3-C4: 1.508
C4-N5: 1.461
N5-C6: 1.441
C6-N7: 1.477
N7=O8: 1.217
N7-O9: 1.223
C6-C4: 1.477

angle: value (degrees)
N1-C2-C3: 179.0
C2-C3-C4: 111.7
C3-C4-N5: 115.3
C3-C4-C6: 120.3
N5-C4-C6: 58.8
C4-N5-C6: 61.2
N5-C6-N7: 117.2
N5-C6-C4: 60.1
N7-C6-C4: 115.4
C6-N7-O8: 116.4
C6-N7-O9: 117.5
O8-N7-O9: 126.1

**O=NOCc1ccccc1**

bond: length (Å)
O1=N2: 1.172
N2-O3: 1.417
O3-C4: 1.439
C4-C5: 1.500
C5:C6: 1.391
C6:C7: 1.392
C7:C8: 1.389
C8:C9: 1.393
C9:C10: 1.388
C10:C5: 1.395

angle: value (degrees)
O1-N2-O3: 111.0
N2-O3-C4: 109.5
O3-C4-C5: 111.3
C4-C5-C6: 120.6
C4-C5-C10: 120.1
C6-C5-C10: 119.3
C5-C6-C7: 120.5
C6-C7-C8: 119.9
C7-C8-C9: 119.9
C8-C9-C10: 120.0
C9-C10-C5: 120.4

**Nc1cccc(NC(=O)C(=O)c2ccc(O)cc2)c1**

bond: length (Å)
N1-C2: 1.394
C2:C3: 1.395
C3:C4: 1.388
C4:C5: 1.386
C5:C6: 1.397
C6-N7: 1.403
N7-C8: 1.350
C8=O9: 1.219
C8-C10: 1.549
C10=O11: 1.220
C10-C12: 1.475
C12:C13: 1.398
C13:C14: 1.388
C14:C15: 1.391
C15-O16: 1.356
C15:C17: 1.395
C17:C18: 1.380
C6:C19: 1.391
C19:C2: 1.397
C18:C12: 1.403

angle: value (degrees)
N1-C2-C3: 120.4
N1-C2-C19: 119.5
C3-C2-C19: 120.0
C2-C3-C4: 119.7
C3-C4-C5: 120.9
C4-C5-C6: 119.2
C5-C6-N7: 116.8
C5-C6-C19: 120.6
N7-C6-C19: 122.6
C6-N7-C8: 129.2
N7-C8-O9: 126.4
N7-C8-C10: 110.0
O9-C8-C10: 123.6
C8-C10-O11: 117.3

**N[C@@H]1O[C@@H]1S**

bond: length (Å)
N1-C2: 1.406
C2-O3: 1.445
O3-C4: 1.430
C4-S5: 1.783
C4-C2: 1.459

angle: value (degrees)
N1-C2-O3: 120.1
N1-C2-C4: 122.1
O3-C2-C4: 59.0
C2-O3-C4: 61.0
O3-C4-S5: 118.9
O3-C4-C2: 60.0
S5-C4-C2: 118.5